## Calculated electron affinities of radicals (gas phase, 298.15 K, machine-learned potential, ±0.6 kcal/mol)

{"radical": "CCC([NH])(C#N)c1ccc(C)cc1", "anion": "CCC([NH-])(C#N)c1ccc(C)cc1", "electron_affinity_kcal_per_mol": 43.3}